## Computed isomers (isolated molecules, 298.15 K)

### C6H12OS (±0.016 eV)

| isomer | relative enthalpy (eV) |
| --- | --- |
| CCC/C=C/[S@@](C)=O | 0.917 |
| O[C@@H](S)CC1CCC1 | 0.476 |
| CS/C=C\CCCO | 0.376 |
| C=CCC[C@@H](O)SC | 0.370 |
| CC(C)/C=C(\O)CS | 0.000 |

### C10H10N4 (±0.01 eV)

| isomer | relative enthalpy (eV) |
| --- | --- |
| Cn1ccnc1/C=N\c1ccccn1 | 0.333 |
| Cn1ccnc1/C=N/c1ccccn1 | 0.000 |

### C8H12O5 (±0.02 eV)

| isomer | relative enthalpy (eV) |
| --- | --- |
| COCC(=O)/C=C/[C@@H](O)C(=O)OC | 1.806 |
| COC(=O)[C@@H](O)/C=C/C(=O)CCO | 1.177 |
| CC(=O)OCOC(=O)OCC1CC1 | 0.835 |
| C[C@@H](CC(=O)O)OC(=O)C[C@H]1CO1 | 0.774 |
| CC(=O)O/C=C/C(=O)OCCCO | 0.598 |
| C=C(C)COC(=O)OCOC(C)=O | 0.487 |
| COC(=O)[C@@H](CC(C)=O)OC(C)=O | 0.059 |
| CC(=O)O[C@@H]1CO[C@H](OC(C)=O)C1 | 0.000 |

### C5H10O4SSi (±0.009 eV)

| isomer | relative enthalpy (eV) |
| --- | --- |
| CS(=O)(=O)C(=O)/C=C\[C@@H](O)[SiH3] | 0.079 |
| CS(=O)(=O)C(=O)/C=C/[C@@H](O)[SiH3] | 0.000 |

### C7H9BO3 (±0.009 eV)

| isomer | relative enthalpy (eV) |
| --- | --- |
| C#C/C=C/O[C@@H](C=C)B(O)O | 0.035 |
| C#C/C=C\O[C@@H](C=C)B(O)O | 0.000 |

### C9H14O3 (±0.01 eV)

| isomer | relative enthalpy (eV) |
| --- | --- |
| COC(=O)[C@@H]1CCC(=O)[C@H](C)C1 | 0.009 |
| COC(=O)[C@@H]1CCC(=O)[C@@H](C)C1 | 0.000 |

### C7H9NO5 (±0.01 eV)

| isomer | relative enthalpy (eV) |
| --- | --- |
| CC(=O)O[C@@H]1CC[C@H]([N+](=O)[O-])C1=O | 0.056 |
| CC(=O)O[C@@H]1CC[C@@H]([N+](=O)[O-])C1=O | 0.000 |

### C8H15BO2 (±0.009 eV)

| isomer | relative enthalpy (eV) |
| --- | --- |
| C=C(/C=C\C(C)(C)C)B(O)O | 0.227 |
| C=C(/C=C/C(C)(C)C)B(O)O | 0.000 |